## Electron affinities of radicals (calculated, isolated molecules, 298.15 K, ±0.5 kcal/mol)

radical,anion,electron affinity (kcal/mol)
C#CCOC(=O)[CH]CO,C#CCOC(=O)[CH-]CO,49.8
C#CCOC(=O)CC[O],C#CCOC(=O)CC[O-],51.4
[C]#CCOC(=O)CCO,[C-]#CCOC(=O)CCO,79.6